Conformers of C1CC[C@@H](NC[C@@H]2CCC[C@@H]3CCC[C@H]3C2)SC1 (calculated, gas phase, atoms numbered as in the SMILES, hydrogens last, machine-learned potential, ±0.1 kcal/mol)

conformer	shape	energy above the lowest (kcal/mol)
1	C3-C4-N5-C6 -175°; C4-N5-C6-C7 176°; N5-C6-C7-C8 -67°; N5 on C4 equatorial	0.00
2	C3-C4-N5-C6 -176°; C4-N5-C6-C7 -96°; N5-C6-C7-C8 -67°; N5 on C4 axial	1.46
3	C3-C4-N5-C6 -166°; C4-N5-C6-C7 -83°; N5-C6-C7-C8 -63°; N5 on C4 equatorial	1.54
4	C3-C4-N5-C6 -78°; C4-N5-C6-C7 180°; N5-C6-C7-C8 -67°; N5 on C4 equatorial	2.75
5	C3-C4-N5-C6 47°; C4-N5-C6-C7 170°; N5-C6-C7-C8 -176°; N5 on C4 equatorial	3.95